# Electron affinities of radicals (calculated, isolated molecules, 298.15 K, machine-learned potential, ±2 kJ/mol)

radical	anion	electron affinity (kJ/mol)
[NH]CC1C=CC(c2ccco2)C=C1	[NH-]CC1C=CC(c2ccco2)C=C1	106
[NH]C1C=CC(C(F)F)C=C1	[NH-]C1C=CC(C(F)F)C=C1	139
[NH]c1ccc(C2C=CC([SiH3])C=C2)cc1	[NH-]c1ccc(C2C=CC([SiH3])C=C2)cc1	165
NC(=O)[C]1C=CC(C(F)(F)F)C=C1	NC(=O)[C-]1C=CC(C(F)(F)F)C=C1	195
[NH]C(=O)C1C=CC(C(F)(F)F)C=C1	[NH-]C(=O)C1C=CC(C(F)(F)F)C=C1	319